**Heats of reaction, computed (gas phase, 298.15 K, from a machine-learned potential, ±3 kJ/mol)**

{"reaction": "CSc1coc(C(O)Cl)n1 + Cl ⇌ CSc1coc(CO)n1 + ClCl", "type": "reverse of the chlorination of a saturated carbon", "delta_h_kj_per_mol": 129, "gibbs_energy_of_reaction_kj_per_mol": 124}
{"reaction": "CS(=O)c1coc(CO)n1 + O ⇌ CSc1coc(CO)n1 + OO", "type": "reverse of the oxidation of the sulfur atom with hydrogen peroxide", "delta_h_kj_per_mol": 204, "gibbs_energy_of_reaction_kj_per_mol": 197}
{"reaction": "CS(=O)c1coc(F)n1 + O ⇌ CSc1coc(F)n1 + OO", "type": "reverse of the oxidation of the sulfur atom with hydrogen peroxide", "delta_h_kj_per_mol": 203, "gibbs_energy_of_reaction_kj_per_mol": 196}
{"reaction": "CSc1nc(F)oc1Cl + Cl ⇌ CSc1coc(F)n1 + ClCl", "type": "reverse of the chlorination of the aromatic ring", "delta_h_kj_per_mol": 100, "gibbs_energy_of_reaction_kj_per_mol": 98}